## Reaction enthalpies from bond strengths, computed (gas phase, 298.15 K, bond dissociation enthalpies in kcal/mol, machine-learned potential, ±0.6 kcal/mol)

C#CCNC(=O)Nc1ccco1 + hydrogen bromide (Br) → C#CCBr + NC(=O)Nc1ccco1: ΔH 0.7 kcal/mol
  broken: C-N in C#CCNC(=O)Nc1ccco1 76.1, Br-H in hydrogen bromide (Br) 87.2
  formed: C-Br in C#CCBr 56.5, N-H in NC(=O)Nc1ccco1 106.1